Conformers of CC(C)[C@@]1([P@@](C)C[Si](C)(C)C)CCSc2c1n[nH]c2CO, computed (gas phase, atoms numbered as in the SMILES, hydrogens last, machine-learned potential, ±0.4 kJ/mol)

conformer	shape	relative energy (kJ/mol)
1	C1-C2-C4-P5 -48°; C2-C4-P5-C6 -158°; C4-P5-C7-Si8 170°; P5-C7-Si8-C9 173°; N18-C19-C20-O21 -37°	0.0
2	C1-C2-C4-P5 -48°; C2-C4-P5-C6 -158°; C4-P5-C7-Si8 172°; P5-C7-Si8-C9 -66°; N18-C19-C20-O21 75°	2.3
3	C1-C2-C4-P5 -180°; C2-C4-P5-C6 -145°; C4-P5-C7-Si8 169°; P5-C7-Si8-C9 53°; N18-C19-C20-O21 -74°	3.6
4	C1-C2-C4-P5 -49°; C2-C4-P5-C6 -157°; C4-P5-C7-Si8 176°; P5-C7-Si8-C9 180°; N18-C19-C20-O21 111°	7.9